# Computed proton affinity by substituent (gas phase, 298.15 K, machine-learned potential, ±0.6 kcal/mol)

substituent	molecule	product	proton affinity (kcal/mol)
trifluoromethoxy	O=C(COC(F)(F)F)NCOc1ccccc1	[OH+]=C(COC(F)(F)F)NCOc1ccccc1	206.4
cyanomethyl	N#CCCC(=O)NCOc1ccccc1	N#CCCC(=[OH+])NCOc1ccccc1	210.0
H	CC(=O)NCOc1ccccc1	CC(=[OH+])NCOc1ccccc1	210.3
vinyl	C=CCC(=O)NCOc1ccccc1	C=CCC(=[OH+])NCOc1ccccc1	212.6
allyl	C=CCCC(=O)NCOc1ccccc1	C=CCCC(=[OH+])NCOc1ccccc1	214.7
cyclopropyl	O=C(CC1CC1)NCOc1ccccc1	[OH+]=C(CC1CC1)NCOc1ccccc1	215.7
isopropyl	CC(C)CC(=O)NCOc1ccccc1	CC(C)CC(=[OH+])NCOc1ccccc1	215.8